Electron affinities of radicals, calculated (gas phase, 298.15 K, ±2 kJ/mol)

radical	anion	electron affinity (kJ/mol)
COC(CC[NH])=NCC=O	COC(CC[NH-])=NCC=O	132.3
COC(CCN)=N[CH]C=O	COC(CCN)=N[CH-]C=O	171.2
NC(=O)[C]1CC(=O)N(O)C1	NC(=O)[C-]1CC(=O)N(O)C1	194.6
NC(=O)C1CC(=O)N([O])C1	NC(=O)C1CC(=O)N([O-])C1	196.8
NC(=O)C1[CH]C(=O)N(O)C1	NC(=O)C1[CH-]C(=O)N(O)C1	239.1
COc1ccc([N]C(=S)NC2CCC2)cc1	COc1ccc([N-]C(=S)NC2CCC2)cc1	260.0
COc1ccc(NC(=S)[N]C2CCC2)cc1	COc1ccc(NC(=S)[N-]C2CCC2)cc1	301.3
[NH]C(=O)C1CC(=O)N(O)C1	[NH-]C(=O)C1CC(=O)N(O)C1	334.9